Computed deprotonation enthalpies (isolated molecules, 298.15 K, machine-learned potential, ±2 kJ/mol)

CS(=O)(=O)c1csc(C(N)=O)n1

{"ion_formed": "CS(=O)(=O)c1csc(C([NH-])=O)n1", "atom": "N", "deprotonation_enthalpy_kj_per_mol": 1439.1}
{"ion_formed": "[CH2-]S(=O)(=O)c1csc(C(N)=O)n1", "atom": "C", "deprotonation_enthalpy_kj_per_mol": 1490.0}

NCc1cccc(NC(=O)CCO)c1

{"ion_formed": "NCc1cccc([N-]C(=O)CCO)c1", "atom": "N", "deprotonation_enthalpy_kj_per_mol": 1419.8}
{"ion_formed": "NCc1cccc(NC(=O)[CH-]CO)c1", "atom": "C", "deprotonation_enthalpy_kj_per_mol": 1501.0}
{"ion_formed": "[NH-]Cc1cccc(NC(=O)CCO)c1", "atom": "N", "deprotonation_enthalpy_kj_per_mol": 1606.1}

CCc1cccc(C=CCNC(C)=O)c1

{"ion_formed": "CCc1cccc(C=CC[N-]C(C)=O)c1", "atom": "N", "deprotonation_enthalpy_kj_per_mol": 1486.1}
{"ion_formed": "[CH2-]C(=O)NCC=Cc1cccc(CC)c1", "atom": "C", "deprotonation_enthalpy_kj_per_mol": 1555.8}

CC(=O)NC(=N)Cc1cccs1

{"ion_formed": "CC(=O)[N-]C(=N)Cc1cccs1", "atom": "N", "deprotonation_enthalpy_kj_per_mol": 1433.3}
{"ion_formed": "[CH2-]C(=O)NC(=N)Cc1cccs1", "atom": "C", "deprotonation_enthalpy_kj_per_mol": 1511.5}

CC(=O)c1cccc(C(=O)NCC(C)(C)C)c1

{"ion_formed": "CC(=O)c1cccc(C(=O)[N-]CC(C)(C)C)c1", "atom": "N", "deprotonation_enthalpy_kj_per_mol": 1445.6}
{"ion_formed": "[CH2-]C(=O)c1cccc(C(=O)NCC(C)(C)C)c1", "atom": "C", "deprotonation_enthalpy_kj_per_mol": 1489.2}